Computed positions (bohr) and forces (hartree/bohr, ±0.00018), distorted molecules. Atoms in the order of the SMILES, hydrogens last

**C#CC[C@](N)(C#N)CC1CC1**

Energy above the relaxed shape: 0.1769 hartree

atom x y z Fx Fy Fz
C1 4.289 -1.215 -6.274 -0.1282 0.0763 0.1681
C2 2.917 -0.601 -4.325 0.1098 -0.0433 -0.1277
C3 1.558 0.573 -2.379 -0.1081 -0.1274 0.0188
C4 1.689 -0.731 0.337 0.0158 -0.0314 -0.0474
N5 4.423 -0.596 1.040 -0.0525 0.0623 -0.0422
C6 1.059 -3.564 -0.044 -0.0023 0.0341 0.0038
N7 0.490 -5.665 -0.199 0.0006 -0.0075 -0.0009
C8 -0.232 0.288 2.354 0.1902 0.0474 0.0028
C9 -2.662 0.254 1.973 -0.2364 -0.1133 -0.1095
C10 -4.653 1.652 3.202 0.1149 0.1216 -0.0072
C11 -4.201 2.181 0.272 0.0243 0.0194 0.0217
H12 5.379 -2.233 -7.343 0.0540 -0.0483 -0.0601
H13 1.884 2.347 -2.170 0.0197 0.1175 0.0112
H14 -0.542 0.144 -3.007 0.0328 0.0219 0.0144
H15 5.538 -1.253 -0.334 0.0019 -0.0093 -0.0046
H16 4.430 -1.527 2.533 0.0248 -0.0490 0.0739
H17 0.282 2.323 2.557 0.0058 -0.0065 0.0025
H18 0.357 -0.548 4.056 0.0061 -0.0146 0.0285
H19 -3.684 -1.932 1.220 0.0386 0.0572 0.0276
H20 -6.374 1.265 3.788 -0.0737 -0.0346 0.0287
H21 -3.602 3.375 4.475 -0.0381 -0.0456 -0.0331
H22 -2.920 3.935 -0.115 -0.0347 -0.0307 0.0034
H23 -5.760 1.669 -1.156 0.0347 0.0040 0.0272

**Br/N=C/C=C/Cc1ccccc1**

Energy above the relaxed shape: 0.0057 hartree

atom x y z Fx Fy Fz
Br1 -9.926 3.645 -2.545 0.0001 0.0000 0.0000
N2 -6.962 2.192 -1.187 -0.0001 0.0000 0.0000
C3 -5.000 2.618 -2.541 0.0005 0.0001 -0.0004
C4 -2.584 1.603 -1.714 0.0002 -0.0010 0.0016
C5 -0.480 1.996 -3.063 0.0038 -0.0380 0.0601
C6 2.107 1.041 -2.402 0.0002 -0.0003 0.0016
C7 2.224 -0.466 0.002 0.0001 -0.0002 -0.0001
C8 2.635 0.727 2.315 0.0001 -0.0002 -0.0004
C9 2.673 -0.657 4.548 -0.0001 0.0004 0.0004
C10 2.293 -3.256 4.493 0.0000 -0.0001 0.0005
C11 1.877 -4.462 2.197 -0.0001 -0.0003 0.0000
C12 1.842 -3.072 -0.031 0.0001 0.0004 -0.0006
H13 -5.053 3.705 -4.288 -0.0001 -0.0001 0.0002
H14 -2.567 0.526 0.024 -0.0003 0.0000 0.0001
H15 -0.602 3.005 -4.653 -0.0046 0.0398 -0.0628
H16 2.800 -0.099 -3.978 0.0001 -0.0002 -0.0004
H17 3.384 2.661 -2.278 -0.0001 -0.0001 0.0000
H18 2.928 2.751 2.365 0.0000 0.0001 0.0000
H19 3.000 0.294 6.326 0.0000 -0.0002 -0.0001
H20 2.324 -4.334 6.227 0.0000 0.0001 0.0000
H21 1.583 -6.482 2.141 0.0000 -0.0001 0.0000
H22 1.515 -4.017 -1.817 0.0000 0.0001 0.0003

**C[S@](=O)[C@@H]1COC(=O)[C@@H]1S(C)(=O)=O**

Energy above the relaxed shape: 0.0149 hartree

atom x y z Fx Fy Fz
C1 -0.706 -4.280 2.740 0.0225 -0.0114 -0.0177
S2 2.402 -3.325 1.760 0.0247 -0.0235 0.0312
O3 4.005 -3.619 4.166 -0.0224 0.0097 -0.0345
C4 2.067 0.026 1.367 -0.0028 0.0309 0.0233
C5 0.446 1.471 3.352 -0.0070 -0.0147 -0.0132
O6 0.182 3.949 2.340 -0.0024 0.0101 -0.0171
C7 0.418 3.923 -0.211 0.0057 0.0383 -0.0101
O8 0.184 5.783 -1.563 -0.0004 -0.0325 0.0266
C9 1.214 1.338 -1.075 0.0177 -0.0263 -0.0191
S10 -1.402 -0.245 -2.605 -0.0089 0.0521 0.0159
C11 -1.880 1.573 -5.307 0.0193 -0.0056 -0.0069
O12 -3.530 0.126 -0.982 -0.0067 -0.0047 0.0068
O13 -0.613 -2.674 -3.280 0.0132 -0.0427 -0.0106
H14 -1.063 -3.533 4.512 -0.0063 0.0179 0.0350
H15 -0.635 -6.301 2.914 0.0029 -0.0088 -0.0023
H16 -2.063 -3.741 1.399 -0.0196 0.0067 -0.0180
H17 4.035 0.659 1.689 -0.0064 -0.0064 -0.0025
H18 1.185 1.614 5.209 0.0168 0.0019 0.0122
H19 -1.417 0.661 3.561 -0.0064 -0.0029 -0.0053
H20 2.807 1.350 -2.467 -0.0168 0.0061 0.0096
H21 -0.213 1.333 -6.481 -0.0001 0.0006 -0.0027
H22 -3.480 0.769 -6.228 -0.0131 -0.0050 -0.0065
H23 -2.138 3.525 -4.860 -0.0034 0.0101 0.0058

**CSC(=O)C=O**

Energy above the relaxed shape: 0.2058 hartree

atom x y z Fx Fy Fz
C1 0.935 1.983 2.777 -0.0153 0.1509 -0.0301
S2 0.981 -0.654 1.370 0.0499 -0.1757 -0.0183
C3 -0.535 -0.882 -1.440 -0.0412 0.4112 0.1607
O4 -1.663 1.474 -1.912 0.0332 -0.0899 -0.0036
C5 -0.682 -2.775 -2.678 -0.0672 -0.3012 -0.2639
O6 -1.990 -2.890 -5.069 0.0707 0.0021 0.1248
H7 2.011 2.166 4.427 0.0155 -0.0121 0.0222
H8 -0.957 2.585 3.041 -0.0221 0.0085 0.0124
H9 1.622 3.564 1.410 -0.0063 -0.0217 0.0206
H10 0.199 -4.603 -1.811 -0.0171 0.0280 -0.0248